Calculated bond dissociation enthalpy by substituent (gas phase, 298.15 K, machine-learned potential, ±2 kJ/mol)

substituent	molecule	product	bond dissociation enthalpy (kJ/mol)
vinyl	C=CCOC(=O)OCN	[CH2]C=C + NCOC([O])=O	310
4-aminophenyl	NCOC(=O)OCc1ccc(N)cc1	NCOC([O])=O + [CH2]c1ccc(N)cc1	327
methylsulfonyl	CS(=O)(=O)COC(=O)OCN	[CH2]S(C)(=O)=O + NCOC([O])=O	366
H	COC(=O)OCN	[CH3] + NCOC([O])=O	367
allyl	C=CCCOC(=O)OCN	[CH2]CC=C + NCOC([O])=O	377
propargyl	C#CCCOC(=O)OCN	C#CC[CH2] + NCOC([O])=O	378
fluoro	NCOC(=O)OCF	NCOC([O])=O + [CH2]F	395